**Proton affinities, calculated (isolated molecules, 298.15 K, machine-learned potential, ±2 kJ/mol)**

**CC(=O)c1cccc(C=CCC(C)(C)C)c1**

ion formed: atom | proton affinity (kJ/mol)
CC(=[OH+])c1cccc(C=CCC(C)(C)C)c1: O | 871

**COC=CS(C)(=O)=O**

COC=CS(C)(=O)=[OH+]: O | 836

**C=C(COC)COC=CS(C)(=O)=O**

C=C(COC=CS(C)(=O)=O)C[OH+]C: O | 911
C=C(COC)COC=CS(C)(=O)=[OH+]: O | 870